## Calculated electron affinities of radicals (isolated molecules, 298.15 K, from a machine-learned potential, ±2 kJ/mol)

radical: anion; electron affinity (kJ/mol)
[CH2]C(=O)OCOC(=O)COC(C)=O: [CH2-]C(=O)OCOC(=O)COC(C)=O; 229
CC(=O)O[CH]C(=O)OCOC(C)=O: CC(=O)O[CH-]C(=O)OCOC(C)=O; 205
[CH2]C(=O)OCC(=O)OCOC(C)=O: [CH2-]C(=O)OCC(=O)OCOC(C)=O; 210
CC(C)C1NCC([S])(C=O)c2cnnnc21: CC(C)C1NCC([S-])(C=O)c2cnnnc21; 343
O=C1[CH]C=CC=C1: O=c1cccc[cH-]1; 218
[C]#CCC(Cl)Cc1ccc(C#N)cc1: [C-]#CCC(Cl)Cc1ccc(C#N)cc1; 353
CC[N]S(=O)(=O)CN: CC[N-]S(=O)(=O)CN; 295
CCNS(=O)(=O)[CH]N: CCNS(=O)(=O)[CH-]N; 143
[C]#CCC=CC(=O)CSC: [C-]#CCC=CC(=O)CSC; 311
C#CCC=CC(=O)[CH]SC: C#CCC=CC(=O)[CH-]SC; 196
[NH]c1c(C=O)n[nH]c1O: [NH-]c1c(C=O)n[nH]c1O; 161
NC1=C(O)[N]N=C1C=O: Nc1c(C=O)n[n-]c1O; 250
Nc1c(C=O)n[nH]c1[O]: Nc1c(C=O)n[nH]c1[O-]; 197